Calculated bond strengths of CCc1cccc(O[N+](=O)[O-])c1 (isolated molecules, 298.15 K, ±2 kJ/mol)

| bond | radicals formed | bond dissociation enthalpy (kJ/mol) |
| --- | --- | --- |
| C-C | methyl radical ([CH3]) + [CH2]c1cccc(O[N+](=O)[O-])c1 | 326 |
| C-C | ethyl radical ([CH2]C) + O=[N+]([O-])Oc1c[c]ccc1 | 431 |
| C-O | CCc1c[c]ccc1 + [O][N+](=O)[O-] | 394 |
| C-H | [CH2]Cc1cccc(O[N+](=O)[O-])c1 + hydrogen atom ([H]) | 426 |
| C-H | C[CH]c1cccc(O[N+](=O)[O-])c1 + hydrogen atom ([H]) | 367 |
| C-H | CCc1[c]ccc(O[N+](=O)[O-])c1 + hydrogen atom ([H]) | 474 |
| C-H | CCc1c[c]cc(O[N+](=O)[O-])c1 + hydrogen atom ([H]) | 473 |
| C-H | CCc1cc[c]c(O[N+](=O)[O-])c1 + hydrogen atom ([H]) | 482 |
| C-H | CCc1[c]c(O[N+](=O)[O-])ccc1 + hydrogen atom ([H]) | 480 |
| N-O | CCc1cccc([O])c1 + O=[N+][O-] | 74 |